Electron affinities of radicals, computed (gas phase, 298.15 K, ±0.5 kcal/mol):

radical         anion            electron affinity (kcal/mol)
CCCC(=O)[CH]SC  CCCC(=O)[CH-]SC  42.9
CC[CH]C(=O)CSC  CC[CH-]C(=O)CSC  44.1
[C]#Cc1ncccc1C  [C-]#Cc1ncccc1C  77.8